**Computed vibrations (gas phase, harmonic)**

**COCC[C@](O)(OC)S(C)(=O)=O, C6H14O5S**

Harmonic vibrations (cm^-1): 42, 58, 102, 123, 160, 167, 187, 192, 216, 225, 254, 268, 292, 316, 323, 348, 383, 443, 478, 522, 544, 598, 625, 641, 766, 856, 913, 971, 972, 979, 1022, 1069, 1115, 1146, 1162, 1177, 1189, 1198, 1209, 1232, 1263, 1276, 1317, 1341, 1347, 1380, 1434, 1449, 1462, 1467, 1468, 1484, 1495, 1503, 1515, 1516, 1527, 1532, 3015, 3019, 3042, 3056, 3070, 3081, 3088, 3122, 3125, 3150, 3156, 3176, 3195, 3590
Zero-point energy: 563.1 kJ/mol
Entropy at 298.15 K (vibrations below 60 cm^-1 counted as 60): 488.3 J/(mol K)
Rotational constants (GHz): 1.192, 0.687, 0.571

**COCC[C@](O)(OC)c1ccc(F)cc1, C11H15FO3**

Harmonic vibrations (cm^-1): 36, 48, 66, 86, 99, 130, 171, 190, 205, 225, 241, 279, 309, 348, 380, 396, 412, 426, 492, 501, 541, 582, 610, 641, 642, 712, 738, 832, 836, 844, 860, 946, 964, 974, 985, 990, 1035, 1067, 1103, 1111, 1135, 1164, 1174, 1183, 1189, 1191, 1217, 1232, 1251, 1262, 1272, 1301, 1317, 1329, 1382, 1424, 1435, 1462, 1469, 1476, 1487, 1498, 1501, 1511, 1525, 1528, 1551, 1645, 1658, 3003, 3008, 3031, 3055, 3066, 3069, 3106, 3115, 3146, 3147, 3189, 3209, 3216, 3226, 3686
Zero-point energy: 652.5 kJ/mol
Entropy at 298.15 K (vibrations below 60 cm^-1 counted as 60): 511.9 J/(mol K)
Rotational constants (GHz): 1.471, 0.282, 0.274

**COCC[C@H](O)OC, C5H12O3**

Harmonic vibrations (cm^-1): 53, 97, 113, 170, 191, 212, 243, 295, 334, 393, 468, 544, 619, 672, 834, 904, 958, 971, 1064, 1099, 1127, 1158, 1168, 1187, 1190, 1216, 1229, 1270, 1287, 1351, 1390, 1402, 1434, 1469, 1477, 1482, 1496, 1498, 1501, 1512, 1524, 1530, 3003, 3008, 3011, 3020, 3054, 3065, 3068, 3094, 3116, 3144, 3147, 3720
Zero-point energy: 464.0 kJ/mol
Entropy at 298.15 K (vibrations below 60 cm^-1 counted as 60): 399.9 J/(mol K)
Rotational constants (GHz): 3.370, 1.173, 1.130

**COc1ccc([C@](O)(CC(C)=O)OC)cc1, C12H16O4**

Harmonic vibrations (cm^-1): 32, 48, 60, 74, 93, 100, 132, 169, 180, 191, 217, 237, 267, 292, 334, 342, 389, 405, 426, 464, 494, 510, 525, 562, 589, 630, 644, 667, 736, 750, 810, 825, 832, 851, 906, 948, 965, 986, 998, 1024, 1036, 1082, 1093, 1104, 1128, 1171, 1183, 1188, 1192, 1207, 1213, 1222, 1246, 1260, 1288, 1330, 1336, 1351, 1397, 1444, 1463, 1468, 1473, 1478, 1482, 1483, 1497, 1506, 1518, 1524, 1555, 1631, 1664, 1755, 3023, 3033, 3042, 3072, 3091, 3109, 3114, 3134, 3150, 3158, 3167, 3182, 3206, 3210, 3224, 3660
Zero-point energy: 695.3 kJ/mol
Entropy at 298.15 K (vibrations below 60 cm^-1 counted as 60): 539.7 J/(mol K)
Rotational constants (GHz): 1.293, 0.246, 0.245

**COc1ccc([C@](O)(CCl)OC)cc1, C10H13ClO3**

Harmonic vibrations (cm^-1): 36, 59, 91, 95, 104, 138, 183, 193, 229, 240, 266, 298, 325, 384, 397, 426, 450, 478, 507, 541, 581, 629, 645, 718, 740, 779, 818, 832, 854, 882, 965, 980, 988, 1032, 1061, 1082, 1109, 1129, 1181, 1183, 1189, 1196, 1213, 1218, 1238, 1255, 1290, 1302, 1332, 1344, 1410, 1447, 1468, 1476, 1480, 1498, 1507, 1517, 1524, 1554, 1630, 1663, 3023, 3034, 3092, 3108, 3109, 3153, 3160, 3180, 3187, 3208, 3211, 3225, 3762
Zero-point energy: 573.2 kJ/mol
Entropy at 298.15 K (vibrations below 60 cm^-1 counted as 60): 496.8 J/(mol K)
Rotational constants (GHz): 1.421, 0.283, 0.272

**COc1ccc([C@](O)(Cc2ccco2)OC)cc1, C14H16O4**

Harmonic vibrations (cm^-1): 31, 37, 43, 69, 86, 98, 116, 157, 180, 197, 227, 262, 278, 285, 319, 343, 391, 402, 426, 464, 478, 514, 541, 579, 608, 618, 643, 660, 698, 739, 750, 780, 815, 822, 829, 853, 878, 886, 902, 940, 962, 982, 990, 1026, 1033, 1051, 1083, 1093, 1112, 1129, 1173, 1180, 1183, 1188, 1192, 1210, 1214, 1231, 1241, 1244, 1288, 1295, 1330, 1333, 1341, 1416, 1434, 1450, 1461, 1473, 1480, 1498, 1507, 1518, 1524, 1554, 1555, 1630, 1651, 1663, 3021, 3032, 3063, 3089, 3106, 3126, 3149, 3158, 3182, 3200, 3219, 3221, 3260, 3270, 3294, 3781
Zero-point energy: 729.9 kJ/mol
Entropy at 298.15 K (vibrations below 60 cm^-1 counted as 60): 549.7 J/(mol K)
Rotational constants (GHz): 1.190, 0.185, 0.184